Conformers (computed, gas phase, atoms numbered as in the SMILES, hydrogens last, machine-learned potential, ±0.1 kcal/mol)

N[C@@H]([C@@H]1CCSc2c(CCO)ccc(CCO)c21)C(F)(F)F:

| conformer | shape | ΔE (kcal/mol) |
| --- | --- | --- |
| 1 | H23-N1-C2-C3 177°; N1-C2-C3-C4 -49°; C7-C8-C9-C10 84°; C8-C9-C10-O11 63°; C9-C10-O11-H35 -59° | 0.00 |
| 2 | H23-N1-C2-C3 178°; N1-C2-C3-C4 -49°; C7-C8-C9-C10 175°; C8-C9-C10-O11 66°; C9-C10-O11-H35 56° | 2.00 |
| 3 | H23-N1-C2-C3 177°; N1-C2-C3-C4 -48°; C7-C8-C9-C10 178°; C8-C9-C10-O11 -179°; C9-C10-O11-H35 180° | 3.53 |
| 4 | H23-N1-C2-C3 39°; N1-C2-C3-C4 49°; C7-C8-C9-C10 88°; C8-C9-C10-O11 180°; C9-C10-O11-H35 175° | 3.59 |
| 5 | H23-N1-C2-C3 -179°; N1-C2-C3-C4 63°; C7-C8-C9-C10 87°; C8-C9-C10-O11 68°; C9-C10-O11-H35 -170° | 4.17 |

CC(C)[C@@H](S)[C@@](C)(CF)COC(=O)Sc1ncn(C)n1:

| conformer | shape | ΔE (kcal/mol) |
| --- | --- | --- |
| 1 | C1-C2-C4-S5 84°; C2-C4-S5-H29 -155°; C2-C4-C6-C7 -178°; C4-C6-C8-F9 73°; C4-C6-C10-O11 178° | 0.00 |
| 2 | C1-C2-C4-S5 -47°; C2-C4-S5-H29 74°; C2-C4-C6-C7 -172°; C4-C6-C8-F9 -64°; C4-C6-C10-O11 -72° | 0.28 |
| 3 | C1-C2-C4-S5 149°; C2-C4-S5-H29 50°; C2-C4-C6-C7 167°; C4-C6-C8-F9 -176°; C4-C6-C10-O11 60° | 0.87 |
| 4 | C1-C2-C4-S5 -40°; C2-C4-S5-H29 -45°; C2-C4-C6-C7 -179°; C4-C6-C8-F9 -175°; C4-C6-C10-O11 58° | 1.11 |
| 5 | C1-C2-C4-S5 -178°; C2-C4-S5-H29 83°; C2-C4-C6-C7 -45°; C4-C6-C8-F9 60°; C4-C6-C10-O11 90° | 2.23 |

CC(C)[C@@H](S)[C@](C)(CF)COC(=O)Sc1ncn(C)n1:

| conformer | shape | ΔE (kcal/mol) |
| --- | --- | --- |
| 1 | C1-C2-C4-S5 85°; C2-C4-S5-H29 -155°; C2-C4-C6-C7 -52°; C4-C6-C8-F9 -48°; C4-C6-C10-O11 53° | 0.00 |
| 2 | C1-C2-C4-S5 -39°; C2-C4-S5-H29 -154°; C2-C4-C6-C7 -177°; C4-C6-C8-F9 63°; C4-C6-C10-O11 76° | 0.14 |
| 3 | C1-C2-C4-S5 70°; C2-C4-S5-H29 -155°; C2-C4-C6-C7 -50°; C4-C6-C8-F9 -172°; C4-C6-C10-O11 46° | 2.66 |
| 4 | C1-C2-C4-S5 175°; C2-C4-S5-H29 66°; C2-C4-C6-C7 82°; C4-C6-C8-F9 -56°; C4-C6-C10-O11 -173° | 4.89 |
| 5 | C1-C2-C4-S5 54°; C2-C4-S5-H29 66°; C2-C4-C6-C7 82°; C4-C6-C8-F9 -57°; C4-C6-C10-O11 -172° | 5.06 |

O=C(CCCO)[C@@H](O)C1CCC1:

| conformer | shape | ΔE (kcal/mol) |
| --- | --- | --- |
| 1 | O1-C2-C3-C4 22°; C2-C3-C4-C5 67°; C3-C4-C5-O6 57°; C4-C5-O6-H19 -180°; O1-C2-C7-O8 0°; hydrogen bond O8-H···O1 1.97 Å | 0.00 |
| 2 | O1-C2-C3-C4 -34°; C2-C3-C4-C5 -65°; C3-C4-C5-O6 -58°; C4-C5-O6-H19 180°; O1-C2-C7-O8 -12°; hydrogen bond O8-H···O1 1.99 Å | 0.77 |
| 3 | O1-C2-C3-C4 -67°; C2-C3-C4-C5 178°; C3-C4-C5-O6 61°; C4-C5-O6-H19 180°; O1-C2-C7-O8 -7°; hydrogen bond O8-H···O1 1.98 Å | 0.87 |
| 4 | O1-C2-C3-C4 16°; C2-C3-C4-C5 70°; C3-C4-C5-O6 176°; C4-C5-O6-H19 173°; O1-C2-C7-O8 -1°; hydrogen bond O8-H···O1 1.97 Å | 1.53 |
| 5 | O1-C2-C3-C4 53°; C2-C3-C4-C5 69°; C3-C4-C5-O6 -57°; C4-C5-O6-H19 -52°; O1-C2-C7-O8 -131°; hydrogen bond O8-H···O6 1.96 Å | 1.65 |

C#CC[C@@H]1C[C@H]1/C=C\c1ccc([N+](=O)[O-])cc1:

| conformer | shape | ΔE (kcal/mol) |
| --- | --- | --- |
| 1 | C2-C3-C4-C5 151°; C5-C6-C7-C8 -160°; C7-C8-C9-C10 143°; C11-C12-N13-O14 0° | 0.00 |
| 2 | C2-C3-C4-C5 38°; C5-C6-C7-C8 -161°; C7-C8-C9-C10 -36°; C11-C12-N13-O14 -178° | 0.43 |
| 3 | C2-C3-C4-C5 -83°; C5-C6-C7-C8 -154°; C7-C8-C9-C10 -42°; C11-C12-N13-O14 -179° | 1.37 |
| 4 | C2-C3-C4-C5 41°; C5-C6-C7-C8 120°; C7-C8-C9-C10 -147°; C11-C12-N13-O14 -180° | 1.55 |
| 5 | C2-C3-C4-C5 36°; C5-C6-C7-C8 -47°; C7-C8-C9-C10 -33°; C11-C12-N13-O14 179° | 2.18 |

CC(C)(C)[C@@H]1Cc2cc[nH]c2[C@@](C(=O)O)([N+](=O)[O-])C1:

| conformer | shape | ΔE (kcal/mol) |
| --- | --- | --- |
| 1 | C1-C2-C5-C6 -167°; C11-C12-C13-O14 -111°; C12-C13-O15-H35 179°; C11-C12-N16-O17 7° | 0.00 |
| 2 | C1-C2-C5-C6 72°; C11-C12-C13-O14 58°; C12-C13-O15-H35 179°; C11-C12-N16-O17 -172° | 0.06 |
| 3 | C1-C2-C5-C6 -167°; C11-C12-C13-O14 -7°; C12-C13-O15-H35 -179°; C11-C12-N16-O17 114° | 0.32 |
| 4 | C1-C2-C5-C6 -47°; C11-C12-C13-O14 149°; C12-C13-O15-H35 -175°; C11-C12-N16-O17 -57° | 1.29 |
| 5 | C1-C2-C5-C6 -50°; C11-C12-C13-O14 155°; C12-C13-O15-H35 9°; C11-C12-N16-O17 122° | 2.69 |